Bonds broken and formed (calculated, isolated molecules, 298.15 K, bond dissociation enthalpies in kcal/mol, machine-learned potential, ±0.6 kcal/mol)

COC(=O)COCOCCC(=O)O + [H][H] (hydrogen) -> COC(=O)CO + COCCC(=O)O: ΔH -11.6 kcal/mol
  broken: O-C in COC(=O)COCOCCC(=O)O 90.7, H-H in [H][H] (hydrogen) 104.1
  formed: O-H in COC(=O)CO 109.8, C-H in COCCC(=O)O 96.6

COC(=O)COCOCCc1ccccc1 + C (methane) -> COCC(=O)OC + COCCc1ccccc1: ΔH 15.5 kcal/mol
  broken: O-C in COC(=O)COCOCCc1ccccc1 92.3, C-H in C (methane) 104.7
  formed: O-C in COCC(=O)OC 85.2, C-H in COCCc1ccccc1 96.3

COC(=O)COCOCSC + C (methane) -> COCOCC(=O)OC + CSC (dimethyl sulfide): ΔH 5.4 kcal/mol
  broken: O-C in COC(=O)COCOCSC 76.6, C-H in C (methane) 104.7
  formed: O-C in COCOCC(=O)OC 82.4, C-H in CSC (dimethyl sulfide) 93.5